Vibrations of O=S(=O)(Nc1cnccn1)c1ccccc1C(F)F, C11H9F2N3O2S, calculated (isolated molecules, harmonic):

Vibrational wavenumbers, cm⁻¹: 20, 27, 46, 86, 100, 138, 154, 181, 200, 239, 272, 284, 326, 341, 346, 381, 424, 459, 492, 520, 533, 566, 573, 595, 618, 651, 660, 705, 729, 768, 773, 780, 852, 863, 869, 915, 940, 962, 987, 990, 1017, 1029, 1061, 1074, 1084, 1087, 1126, 1167, 1182, 1185, 1207, 1212, 1236, 1276, 1306, 1320, 1322, 1388, 1392, 1409, 1436, 1460, 1482, 1514, 1517, 1588, 1624, 1628, 1644, 3160, 3187, 3196, 3204, 3209, 3222, 3223, 3228, 3530
Zero-point energy: 125.1 kcal/mol
Entropy at 298.15 K (vibrations below 60 cm^-1 counted as 60): 526.5 J/(mol K)
Rotational constants (GHz): 0.512, 0.278, 0.266